Calculated torsional profiles of CC#C/C=C/S (gas phase, the rest relaxed at each angle, atoms numbered as in the SMILES, hydrogens last, from a machine-learned potential, ±0.1 kcal/mol):

C4-C5-S6-H12 angle (degrees): torsional energy (kcal/mol)
0: 0.0
15: 0.3
30: 0.9
45: 1.7
60: 2.3
75: 2.5
90: 2.3
105: 1.8
120: 1.1
135: 0.6
150: 0.3
165: 0.3
180: 0.3
195: 0.3
210: 0.3
225: 0.6
240: 1.1
255: 1.8
270: 2.3
285: 2.5
300: 2.3
315: 1.7
330: 0.9
345: 0.3